# Calculated vibrations (gas phase, harmonic)

## O=S(=O)(Nc1nnsn1)[C@@H]1CCCCN1, C6H11N5O2S2

Harmonic vibrations (cm^-1): 37, 43, 64, 112, 128, 148, 213, 236, 263, 273, 306, 360, 374, 405, 451, 473, 513, 526, 550, 576, 636, 646, 708, 740, 760, 783, 825, 841, 845, 862, 900, 903, 922, 940, 1043, 1061, 1076, 1082, 1124, 1177, 1179, 1193, 1210, 1230, 1288, 1313, 1321, 1333, 1342, 1370, 1390, 1397, 1399, 1416, 1427, 1483, 1493, 1503, 1514, 1524, 1544, 3030, 3038, 3049, 3051, 3071, 3092, 3097, 3102, 3110, 3555, 3570
Zero-point energy: 5.428 eV
Entropy at 298.15 K (vibrations below 60 cm^-1 counted as 60): 486.8 J/(mol K)
Rotational constants (GHz): 1.013, 0.334, 0.278

## O=S(=O)(Nc1nnsn1)c1cnn(C/N=C/c2ccns2)n1, C8H7N9O2S3

Harmonic vibrations (cm^-1): 14, 17, 33, 54, 63, 77, 94, 105, 113, 138, 142, 207, 232, 267, 283, 313, 323, 330, 365, 386, 411, 439, 456, 511, 536, 548, 568, 607, 624, 644, 688, 695, 702, 719, 746, 770, 777, 825, 829, 839, 866, 871, 885, 916, 926, 946, 1006, 1024, 1030, 1049, 1054, 1066, 1164, 1204, 1217, 1236, 1250, 1262, 1312, 1324, 1345, 1381, 1388, 1396, 1406, 1409, 1428, 1451, 1452, 1470, 1500, 1560, 1564, 1703, 3064, 3096, 3153, 3206, 3230, 3292, 3612
Zero-point energy: 5.034 eV
Entropy at 298.15 K (vibrations below 60 cm^-1 counted as 60): 601.9 J/(mol K)
Rotational constants (GHz): 0.374, 0.162, 0.125

## O=S(=O)(Nc1nnsn1)c1ncnnc1[C@@H](O)[C@@H]1CCCOCC1, C11H15N7O4S2

Harmonic vibrations (cm^-1): 22, 34, 46, 47, 51, 64, 97, 115, 119, 155, 161, 182, 200, 208, 235, 255, 270, 280, 308, 324, 334, 344, 364, 378, 393, 439, 446, 468, 490, 514, 546, 568, 577, 590, 605, 648, 655, 697, 738, 757, 764, 774, 820, 832, 845, 861, 864, 876, 912, 920, 935, 940, 964, 1005, 1040, 1050, 1058, 1064, 1092, 1116, 1130, 1140, 1148, 1164, 1184, 1203, 1210, 1223, 1247, 1262, 1277, 1292, 1306, 1320, 1328, 1341, 1346, 1348, 1363, 1391, 1399, 1402, 1403, 1421, 1428, 1430, 1450, 1465, 1482, 1490, 1502, 1511, 1519, 1534, 1561, 1579, 2988, 3009, 3026, 3029, 3041, 3065, 3070, 3080, 3084, 3092, 3096, 3097, 3221, 3606, 3774
Zero-point energy: 7.968 eV
Entropy at 298.15 K (vibrations below 60 cm^-1 counted as 60): 639.3 J/(mol K)
Rotational constants (GHz): 0.250, 0.204, 0.154

## O=S(=O)(Nc1nsnc1B(O)O)[C@@H]1CC[C@@H]2SCCC[C@@H]21, C10H16BN3O4S3

Harmonic vibrations (cm^-1): 16, 24, 41, 65, 89, 96, 104, 132, 141, 149, 155, 202, 241, 248, 260, 271, 296, 318, 328, 349, 372, 394, 433, 470, 491, 506, 536, 558, 564, 576, 584, 600, 622, 631, 652, 685, 694, 769, 775, 788, 815, 823, 846, 865, 873, 888, 911, 935, 941, 962, 973, 1019, 1022, 1028, 1039, 1050, 1081, 1092, 1118, 1131, 1148, 1188, 1191, 1214, 1240, 1268, 1276, 1283, 1288, 1291, 1306, 1323, 1333, 1341, 1345, 1352, 1369, 1387, 1400, 1415, 1425, 1464, 1473, 1483, 1489, 1499, 1509, 1518, 1555, 3030, 3038, 3040, 3045, 3067, 3070, 3078, 3080, 3086, 3101, 3106, 3117, 3138, 3540, 3835, 3854
Zero-point energy: 7.764 eV
Entropy at 298.15 K (vibrations below 60 cm^-1 counted as 60): 607.6 J/(mol K)
Rotational constants (GHz): 0.397, 0.142, 0.140